Heats of reaction, computed (gas phase, 298.15 K, ±0.7 kcal/mol)

reaction,ΔH (kcal/mol),Gibbs energy of reaction (kcal/mol),log10 K
CC(=O)OCN=CCC(C)(C)C + hydrogen ([H][H]) -> CC(=O)OCNCCC(C)(C)C,-21.5,-13.3,9.8
CC(=O)OCN=CCC(C)(C)C + methane (C) -> neopentane (CC(C)(C)C) + CC=NCOC(C)=O,2.4,1.0,-0.7
CC(Cc1ccccc1)OS(C)(=O)=O + chlorine (ClCl) -> CC(Cc1ccccc1)OS(=O)(=O)CCl + hydrogen chloride (Cl),-21.7,-20.8,15.2
CC(Cc1ccccc1)OS(C)(=O)=O + methane (C) -> ethane (CC) + CS(=O)(=O)OCCc1ccccc1,7.9,6.8,-5.0
CC(=O)c1cncc(C=O)c1 + hydrogen cyanide (C#N) -> CC(=O)c1cncc(C(O)C#N)c1,-8.3,2.6,-1.9
CC(=O)c1cncc(C=O)c1 + methane (C) -> ethane (CC) + O=Cc1cncc(C=O)c1,9.6,8.8,-6.4
CC(CBr)CCN + hydrogen chloride (Cl) -> CC(CCl)CCN + hydrogen bromide (Br),2.3,2.2,-1.6
CC(CBr)CCN + ammonia (N) -> CC(CN)CCN + hydrogen bromide (Br),7.3,7.4,-5.4